Calculated bonds broken and formed (gas phase, 298.15 K, bond dissociation enthalpies in kJ/mol, ±2 kJ/mol)

CN=CC[Si](C)(C)C + S (hydrogen sulfide) -> CS (methanethiol) + C[Si](C)(C)CC=N
Broken: C-N in CN=CC[Si](C)(C)C 310.4, S-H in S (hydrogen sulfide) 380.5
Formed: C-S in CS (methanethiol) 311.1, N-H in C[Si](C)(C)CC=N 375.7
ΔH = 690.9 - 686.8 = 4.1 kJ/mol